Computed conformers (isolated molecules, atoms numbered as in the SMILES, hydrogens last, ±0.1 kcal/mol)

N#C[C@@H]1CN(C2CC2)CCO1:

| conformer | shape | energy above the lowest (kcal/mol) |
| --- | --- | --- |
| 1 | C4-N5-C6-C7 84°; C2 on C3 equatorial; C6 on N5 equatorial | 0.00 |
| 2 | C4-N5-C6-C7 146°; C2 on C3 axial; C6 on N5 axial | 2.24 |
| 3 | C4-N5-C6-C7 -150°; C2 on C3 equatorial; C6 on N5 axial | 2.92 |
| 4 | C4-N5-C6-C7 -72°; C2 on C3 equatorial; C6 on N5 equatorial | 4.18 |
| 5 | C4-N5-C6-C7 20°; C2 on C3 equatorial; C6 on N5 equatorial | 4.19 |

Cl[C@@H]1COOO1:

| conformer | shape | energy above the lowest (kcal/mol) |
| --- | --- | --- |
| 1 | differs in other angles | 0.00 |
| 2 | differs in other angles | 2.16 |

C=C(/C=C/CC(=O)O)CCO:

| conformer | shape | energy above the lowest (kcal/mol) |
| --- | --- | --- |
| 1 | C1-C2-C3-C4 -180°; C3-C4-C5-C6 125°; C4-C5-C6-O7 10°; C5-C6-O8-H18 -179°; C1-C2-C9-C10 -98° | 0.00 |
| 2 | C1-C2-C3-C4 -49°; C3-C4-C5-C6 94°; C4-C5-C6-O7 -20°; C5-C6-O8-H18 177°; C1-C2-C9-C10 118°; hydrogen bond O11-H···O7 2.08 Å | 1.55 |
| 3 | C1-C2-C3-C4 178°; C3-C4-C5-C6 129°; C4-C5-C6-O7 17°; C5-C6-O8-H18 -178°; C1-C2-C9-C10 100° | 1.72 |
| 4 | C1-C2-C3-C4 -178°; C3-C4-C5-C6 -126°; C4-C5-C6-O7 -10°; C5-C6-O8-H18 179°; C1-C2-C9-C10 1° | 2.03 |
| 5 | C1-C2-C3-C4 -178°; C3-C4-C5-C6 116°; C4-C5-C6-O7 -125°; C5-C6-O8-H18 180°; C1-C2-C9-C10 -101° | 2.10 |

ONc1ccccc1F:

| conformer | shape | energy above the lowest (kcal/mol) |
| --- | --- | --- |
| 1 | H10-O1-N2-C3 124°; O1-N2-C3-C4 -29° | 0.00 |
| 2 | H10-O1-N2-C3 111°; O1-N2-C3-C4 121° | 1.80 |
| 3 | H10-O1-N2-C3 55°; O1-N2-C3-C4 30° | 2.49 |

CC#CC(=O)CCC(=O)C1CC1:

| conformer | shape | energy above the lowest (kcal/mol) |
| --- | --- | --- |
| 1 | C3-C4-C6-C7 -172°; C4-C6-C7-C8 70°; C6-C7-C8-O9 11°; C7-C8-C10-C11 143° | 0.00 |
| 2 | C3-C4-C6-C7 -171°; C4-C6-C7-C8 70°; C6-C7-C8-O9 12°; C7-C8-C10-C11 144° | 0.00 |
| 3 | C3-C4-C6-C7 180°; C4-C6-C7-C8 -180°; C6-C7-C8-O9 0°; C7-C8-C10-C11 -147° | 0.50 |
| 4 | C3-C4-C6-C7 19°; C4-C6-C7-C8 61°; C6-C7-C8-O9 9°; C7-C8-C10-C11 -155° | 1.81 |